Geometry, calculated (isolated molecules, Å, at the energy minimum)

CS(=O)(=O)[C@@H]1CC[C@H](/C=C\c2snc3ccncc23)NC1, C14H17N3O2S2

38
CS(=O)(=O)[C@@H]1CC[C@H](/C=C\c2snc3ccncc23)NC1
C 0.86 2.29 4.62
S 0.54 0.62 4.14
O 0.06 -0.08 5.29
O 1.70 0.14 3.44
C -0.82 0.77 2.97
C -1.54 -0.57 2.82
C -0.75 -1.55 1.95
C -0.36 -0.90 0.62
C 0.44 -1.82 -0.24
C 0.74 -1.61 -1.54
C 0.33 -0.50 -2.38
S -0.29 1.02 -1.93
N -0.56 1.61 -3.42
C -0.16 0.70 -4.32
C -0.21 0.85 -5.73
C 0.24 -0.20 -6.49
N 0.73 -1.38 -5.99
C 0.77 -1.53 -4.69
C 0.35 -0.52 -3.78
N 0.38 0.35 0.80
C -0.35 1.31 1.61
H -0.01 2.70 5.12
H 1.70 2.23 5.31
H 1.14 2.88 3.75
H -1.49 1.49 3.45
H -1.74 -1.00 3.80
H -2.50 -0.36 2.34
H 0.16 -1.87 2.46
H -1.35 -2.44 1.76
H -1.29 -0.63 0.08
H 0.82 -2.73 0.22
H 1.33 -2.36 -2.04
H -0.58 1.75 -6.18
H 0.23 -0.13 -7.56
H 1.15 -2.48 -4.32
H 1.27 0.15 1.24
H 0.27 2.20 1.73
H -1.24 1.61 1.06

Rotational constants (GHz): 0.882, 0.110, 0.105

CS(=O)(=O)[C@@H]1CC[C@@H](/C=N\OC(=O)C2C[C@@H]3CCCC[C@H]3C2)C1, C17H27NO4S

50
CS(=O)(=O)[C@@H]1CC[C@@H](/C=N\OC(=O)C2C[C@@H]3CCCC[C@H]3C2)C1
C -0.67 4.90 1.03
S -0.18 3.25 0.65
O -0.59 2.40 1.73
O -0.62 2.94 -0.69
C 1.60 3.31 0.65
C 2.17 4.27 -0.43
C 3.17 3.43 -1.22
C 2.56 2.03 -1.18
C 3.46 0.93 -1.61
N 3.11 -0.28 -1.88
O 1.71 -0.37 -1.73
C 1.23 -1.66 -1.76
O 1.91 -2.63 -1.89
C -0.26 -1.60 -1.55
C -0.57 -1.03 -0.13
C -1.70 -1.92 0.37
C -1.96 -1.97 1.86
C -3.05 -3.00 2.16
C -2.71 -4.38 1.58
C -2.41 -4.31 0.08
C -1.32 -3.29 -0.18
C -0.94 -2.98 -1.62
C 2.13 1.91 0.29
H -0.32 5.58 0.26
H -1.76 4.88 1.05
H -0.29 5.16 2.01
H 1.88 3.60 1.66
H 1.36 4.58 -1.10
H 2.61 5.16 0.01
H 3.32 3.80 -2.23
H 4.14 3.42 -0.72
H 1.65 2.02 -1.79
H 4.52 1.09 -1.71
H -0.66 -0.92 -2.31
H -0.82 0.03 -0.15
H 0.30 -1.16 0.52
H -2.63 -1.62 -0.13
H -1.03 -2.25 2.37
H -2.25 -0.99 2.25
H -3.99 -2.65 1.72
H -3.21 -3.08 3.23
H -3.52 -5.07 1.77
H -1.83 -4.77 2.09
H -2.12 -5.30 -0.29
H -3.31 -4.01 -0.47
H -0.41 -3.61 0.36
H -0.28 -3.73 -2.06
H -1.84 -2.92 -2.23
H 3.00 1.69 0.91
H 1.40 1.12 0.45

Rotational constants (GHz): 0.348, 0.147, 0.111

CS(=O)(=O)[C@@H]1CC[C@@H](/C=N\OC(=O)[C@@H]2C[C@H]3CCCC[C@H]3C2)C1, C17H27NO4S

50
CS(=O)(=O)[C@@H]1CC[C@@H](/C=N\OC(=O)[C@@H]2C[C@H]3CCCC[C@H]3C2)C1
C -2.54 0.60 -1.91
S -1.29 -0.32 -2.75
O -1.90 -0.95 -3.89
O -0.61 -1.13 -1.78
C -0.16 0.91 -3.35
C 0.89 0.22 -4.25
C 2.24 0.72 -3.73
C 2.00 0.90 -2.24
C 3.05 1.69 -1.53
N 3.28 1.74 -0.28
O 2.33 0.94 0.39
C 2.68 0.65 1.69
O 3.73 0.95 2.18
C 1.56 -0.10 2.35
C 1.24 -1.44 1.64
C -0.28 -1.59 1.74
C -0.72 -2.13 3.10
C -2.23 -1.98 3.29
C -2.64 -0.52 3.20
C -2.23 0.07 1.85
C -0.76 -0.14 1.52
C 0.22 0.69 2.35
C 0.62 1.59 -2.21
H -3.26 -0.14 -1.55
H -2.11 1.14 -1.07
H -3.03 1.27 -2.62
H -0.77 1.62 -3.91
H 0.72 0.43 -5.30
H 0.83 -0.86 -4.13
H 3.06 0.03 -3.95
H 2.49 1.68 -4.18
H 1.90 -0.07 -1.76
H 3.72 2.33 -2.11
H 1.90 -0.28 3.37
H 1.52 -1.38 0.59
H 1.78 -2.28 2.09
H -0.67 -2.23 0.95
H -0.42 -3.18 3.18
H -0.21 -1.60 3.90
H -2.53 -2.40 4.26
H -2.75 -2.55 2.52
H -2.16 0.04 4.01
H -3.71 -0.41 3.34
H -2.83 -0.41 1.07
H -2.47 1.14 1.81
H -0.59 0.08 0.47
H -0.13 0.80 3.38
H 0.34 1.70 1.94
H 0.15 1.50 -1.23
H 0.74 2.65 -2.43

Rotational constants (GHz): 0.295, 0.202, 0.135

CS(=O)(=O)[C@H]1CC[C@@](C=O)(NCNS(=O)(=O)[C@@H]2CCCN2)CC1, C13H25N3O5S2

48
CS(=O)(=O)[C@H]1CC[C@@](C=O)(NCNS(=O)(=O)[C@@H]2CCCN2)CC1
C 2.41 1.03 -5.52
S 1.75 1.80 -4.06
O 0.32 1.72 -4.14
O 2.39 3.08 -3.93
C 2.36 0.76 -2.73
C 2.22 1.49 -1.39
C 0.79 1.47 -0.86
C 0.21 0.05 -0.76
C 1.01 -0.77 0.26
O 1.48 -0.31 1.28
N -1.18 0.20 -0.33
C -1.98 -0.98 -0.20
N -1.49 -1.97 0.78
S -2.16 -2.06 2.29
O -2.03 -3.43 2.69
O -3.44 -1.42 2.28
C -1.04 -1.09 3.32
C -1.61 -1.03 4.74
C -2.37 0.30 4.75
C -1.48 1.19 3.88
N -0.97 0.28 2.84
C 0.29 -0.63 -2.12
C 1.71 -0.62 -2.69
H 3.49 1.02 -5.46
H 2.00 0.04 -5.63
H 2.08 1.67 -6.34
H 3.42 0.66 -2.96
H 2.57 2.51 -1.49
H 2.88 0.99 -0.68
H 0.13 2.04 -1.51
H 0.76 1.92 0.13
H 1.15 -1.84 0.03
H -1.21 0.70 0.56
H -2.99 -0.67 0.09
H -2.05 -1.49 -1.16
H -1.38 -2.92 0.44
H -0.09 -1.62 3.25
H -0.77 -1.00 5.44
H -2.23 -1.89 4.98
H -2.50 0.70 5.75
H -3.34 0.17 4.28
H -0.67 1.61 4.48
H -2.03 2.01 3.43
H -0.02 0.50 2.56
H -0.04 -1.67 -2.04
H -0.40 -0.12 -2.80
H 1.71 -1.09 -3.68
H 2.35 -1.25 -2.06

Rotational constants (GHz): 0.587, 0.103, 0.097

CS(=O)(=O)[C@H]1CC[C@](C=O)(NCNS(=O)(=O)[C@@H]2CCCN2)CC1, C13H25N3O5S2

48
CS(=O)(=O)[C@H]1CC[C@](C=O)(NCNS(=O)(=O)[C@@H]2CCCN2)CC1
C 4.13 -2.16 -3.33
S 4.54 -2.11 -1.60
O 4.20 -3.38 -1.04
O 5.88 -1.61 -1.49
C 3.45 -0.87 -0.92
C 1.97 -1.19 -1.13
C 1.09 -0.11 -0.50
C 1.41 0.17 0.97
C 1.00 -0.98 1.88
O 0.72 -2.09 1.51
N 0.77 1.38 1.51
C -0.63 1.59 1.19
N -1.43 0.63 1.93
S -2.71 -0.14 1.30
O -3.08 -1.15 2.25
O -2.37 -0.47 -0.05
C -4.06 1.04 1.24
C -5.26 0.43 0.52
C -5.03 0.77 -0.95
C -4.07 1.97 -0.94
N -3.64 2.19 0.46
C 2.92 0.37 1.18
C 3.76 -0.75 0.57
H 3.13 -2.55 -3.46
H 4.86 -2.84 -3.77
H 4.24 -1.17 -3.75
H 3.73 0.06 -1.44
H 1.74 -1.24 -2.20
H 1.76 -2.16 -0.69
H 0.05 -0.42 -0.59
H 1.22 0.83 -1.05
H 1.03 -0.72 2.96
H 1.30 2.20 1.25
H -0.88 2.61 1.46
H -0.88 1.45 0.14
H -1.43 0.70 2.93
H -4.25 1.31 2.27
H -5.36 -0.64 0.71
H -6.16 0.92 0.91
H -4.57 -0.07 -1.46
H -5.97 1.01 -1.46
H -3.19 1.76 -1.55
H -4.53 2.88 -1.32
H -4.09 3.02 0.84
H 3.20 1.32 0.71
H 3.13 0.46 2.25
H 4.82 -0.53 0.71
H 3.55 -1.70 1.05

Rotational constants (GHz): 0.528, 0.097, 0.093

CS(=O)(=O)[C@@H]1CC[C@@](CN)(COc2n[nH]c(S)n2)CN1, C10H19N5O3S2

39
CS(=O)(=O)[C@@H]1CC[C@@](CN)(COc2n[nH]c(S)n2)CN1
C 3.63 -0.79 -3.62
S 3.62 0.52 -2.44
O 3.87 1.76 -3.12
O 4.45 0.13 -1.33
C 1.93 0.55 -1.84
C 1.74 1.76 -0.94
C 0.32 1.72 -0.36
C 0.01 0.39 0.33
C 0.82 0.20 1.63
N 0.63 1.17 2.69
C -1.48 0.39 0.64
O -1.80 -0.84 1.31
C -3.08 -0.98 1.63
N -4.01 -0.07 1.40
N -5.12 -0.69 1.91
C -4.79 -1.89 2.40
S -5.95 -2.97 3.13
N -3.50 -2.12 2.24
C 0.32 -0.76 -0.63
N 1.67 -0.73 -1.21
H 4.67 -0.88 -3.95
H 3.29 -1.70 -3.14
H 3.00 -0.51 -4.46
H 1.30 0.64 -2.73
H 1.89 2.68 -1.51
H 2.49 1.74 -0.15
H 0.18 2.55 0.33
H -0.39 1.87 -1.18
H 1.89 0.19 1.38
H 0.59 -0.78 2.03
H 0.83 2.12 2.39
H -0.32 1.16 3.04
H -2.07 0.46 -0.28
H -1.76 1.23 1.27
H -6.01 -0.24 1.88
H -5.03 -3.92 3.34
H -0.39 -0.73 -1.46
H 0.19 -1.72 -0.13
H 2.36 -0.88 -0.49

Rotational constants (GHz): 0.861, 0.094, 0.091